Computed conformers (isolated molecules, atoms numbered as in the SMILES, hydrogens last, from a machine-learned potential, ±0.4 kJ/mol):

**N#CCCC(=O)[N+](=O)[O-]**

| conformer | shape | energy above the lowest (kJ/mol) |
| --- | --- | --- |
| 1 | C2-C3-C4-C5 -180°; C3-C4-C5-O6 0°; C4-C5-N7-O8 0° | 0.00 |
| 2 | C2-C3-C4-C5 -69°; C3-C4-C5-O6 -7°; C4-C5-N7-O8 4° | 1.74 |
| 3 | C2-C3-C4-C5 -176°; C3-C4-C5-O6 100°; C4-C5-N7-O8 -176° | 6.23 |
| 4 | C2-C3-C4-C5 -60°; C3-C4-C5-O6 112°; C4-C5-N7-O8 -7° | 6.80 |

**N#CCCC(=O)c1ccc(F)cc1**

| conformer | shape | energy above the lowest (kJ/mol) |
| --- | --- | --- |
| 1 | C2-C3-C4-C5 -180°; C3-C4-C5-O6 0°; C4-C5-C7-C8 0° | 0.00 |
| 2 | C2-C3-C4-C5 71°; C3-C4-C5-O6 8°; C4-C5-C7-C8 -3° | 4.27 |
| 3 | C2-C3-C4-C5 71°; C3-C4-C5-O6 65°; C4-C5-C7-C8 17° | 9.16 |
| 4 | C2-C3-C4-C5 178°; C3-C4-C5-O6 97°; C4-C5-C7-C8 174° | 10.24 |

**N#Cc1ccc(C(=O)CC2CC2)cc1**

| conformer | shape | energy above the lowest (kJ/mol) |
| --- | --- | --- |
| 1 | C5-C6-C7-O8 -4°; C6-C7-C9-C10 -175°; C7-C9-C10-C11 158° | 0.00 |
| 2 | C5-C6-C7-O8 -7°; C6-C7-C9-C10 -73°; C7-C9-C10-C11 -144° | 0.35 |